Calculated reaction thermochemistry (gas phase, 298.15 K, machine-learned potential, ±2 kJ/mol)

reaction                                                                        type                                                   heat of reaction (kJ/mol)  Gibbs energy of reaction (kJ/mol)
COC(=O)C[SiH3] + methane, C = CC[SiH3] + methyl formate, COC=O                  exchange of groups with methane                        47                         40
COC(=O)C[SiH3] + methane, C = methyl acetate, COC(C)=O + C[SiH3]                exchange of groups with methane                        5                          -2
COC(=O)C[SiH3] + water, O = methanol, CO + O=C(O)C[SiH3]                        hydrolysis of the C(=O)-O bond                         24                         20
COC(=O)C[SiH3] + chlorine, ClCl = COC(=O)C([SiH3])Cl + hydrogen chloride, Cl    chlorination of a saturated carbon                     -96                        -93
COC(=O)C[SiH3] + chlorine, ClCl = O=C(C[SiH3])OCCl + hydrogen chloride, Cl      chlorination of a saturated carbon                     -115                       -111
COCC(=O)C(=O)O + chlorine, ClCl = O=C(O)C(=O)COCCl + hydrogen chloride, Cl      chlorination of a saturated carbon                     -132                       -129
COCC(=O)C(=O)O + chlorine, ClCl = COC(Cl)C(=O)C(=O)O + hydrogen chloride, Cl    chlorination of a saturated carbon                     -122                       -120
COCC(=O)C(=O)O + water, O = COCC(O)(O)C(=O)O                                    hydration of the carbonyl group                        -43                        6
COCC(=O)C(=O)O = COCC=O + carbon dioxide, O=C=O                                 loss of carbon dioxide                                 -32                        -79
COCC(=O)C(=O)O + hydrogen cyanide, C#N = COCC(O)(C#N)C(=O)O                     addition of hydrogen cyanide to the carbonyl group     -61                        -13
COCC(=O)C(=O)O + methanol, CO = COCC(O)(OC)C(=O)O                               addition of methanol to the carbonyl group             -61                        -4
COCC(=O)C(=O)O + methane, C = pyruvic acid, CC(=O)C(=O)O + dimethyl ether, COC  exchange of groups with methane                        5                          -3
COCC(=O)C(=O)O + methylamine, CN = CN=C(COC)C(=O)O + water, O                   imine formation with methylamine                       -27                        -22
COCC(=O)CF + methylamine, CN = CN=C(CF)COC + water, O                           imine formation with methylamine                       -5                         0
COCC(=O)CF + hydroxylamine, NO = COCC(CF)=NO + water, O                         oxime formation                                        -49                        -42
COCC(=O)CF + methanol, CO = COCC(O)(CF)OC                                       addition of methanol to the carbonyl group             -54                        2
COCC(=O)CF + hydrogen, [H][H] = COCC(O)CF                                       hydrogenation of the C=O bond                          -86                        -48
COCC(=O)CF + water, O = COCC(O)(O)CF                                            hydration of the carbonyl group                        -41                        8
COCC(=O)CF + chlorine, ClCl = COCC(=O)C(F)Cl + hydrogen chloride, Cl            chlorination of a saturated carbon                     -118                       -115
COCC(=O)CF + chlorine, ClCl = O=C(CF)COCCl + hydrogen chloride, Cl              chlorination of a saturated carbon                     -135                       -132
COCC(=O)CF + hydrogen cyanide, C#N = COCC(O)(C#N)CF                             addition of hydrogen cyanide to the carbonyl group     -60                        -12
COCCC=O + hydrogen, [H][H] = COCCCO                                             hydrogenation of the C=O bond                          -78                        -39
COCCC=O + water, O = COCCC(O)O                                                  hydration of the carbonyl group                        -41                        10
COCCC=O + methanol, CO = COCCC(O)OC                                             addition of methanol to the carbonyl group             -60                        -4
COCCC=O + methylamine, CN = CN=CCCOC + water, O                                 imine formation with methylamine                       -21                        -16
COCCC=O + methane, C = propanal, CCC=O + dimethyl ether, COC                    exchange of groups with methane                        20                         15
COCCC=O + chlorine, ClCl = O=CCCOCCl + hydrogen chloride, Cl                    chlorination of a saturated carbon                     -135                       -132
COCCC=O + hydrogen peroxide, OO = COCCC(=O)O + water, O                         oxidation of the C(=O)-H group with hydrogen peroxide  -371                       -365
COCCC=O + hydroxylamine, NO = COCCC=NO + water, O                               oxime formation                                        -54                        -49